# Calculated geometry (isolated molecules, Å, at the energy minimum)

19
C6H10N2O
H 0.566 2.247 2.055
H 0.574 0.563 -2.351
C 0.148 1.366 2.535
H 0.548 1.273 0.012
H 0.942 0.844 3.068
C 1.596 -1.448 -0.885
N 2.716 -1.224 -1.063
C -0.479 0.407 1.557
O -1.218 -0.497 1.907
H -1.647 -0.556 -0.564
H -1.061 1.225 -2.195
H -0.811 -0.368 -2.916
H 0.008 -2.076 0.323
C 0.165 -1.653 -0.668
H -0.603 1.664 3.260
C -0.467 0.315 -2.141
H -0.207 -2.364 -1.406
C -0.604 -0.325 -0.774
N -0.165 0.605 0.247
SMILES: CC(=O)N[C@@H](C)CC#N

19
C10H5NO3
H 1.724 -1.179 -1.176
H -1.091 1.619 2.589
C -0.162 -1.391 -3.078
H -2.660 0.955 -0.012
C 0.567 -0.075 0.276
C -1.713 0.498 -0.258
H 0.058 -2.416 -5.091
N 1.618 1.027 3.425
C -0.047 -1.936 -4.149
H -2.339 -0.187 -2.184
C 0.779 -0.720 -0.929
C -1.531 -0.140 -1.469
C -0.421 1.074 1.950
O 1.029 1.647 4.301
C -0.300 -0.745 -1.810
C -0.638 0.534 0.639
O 2.772 0.633 3.468
O 1.496 0.056 1.269
C 0.858 0.746 2.240
SMILES: C#Cc1ccc2cc([N+](=O)[O-])oc2c1

27
C8H15N3O
N -1.250 1.393 0.404
C 1.134 0.300 -0.902
C -1.492 -0.279 1.830
H 1.493 0.741 2.499
H -1.357 -1.153 2.439
N -2.641 0.396 1.859
N -2.435 1.371 0.997
H -1.477 -0.924 -1.226
H 0.973 -0.324 -2.931
H -1.283 -1.183 -2.954
H 0.861 1.337 -1.111
H 0.995 -1.646 1.978
C -0.616 0.335 0.918
H 2.222 0.251 -0.995
C 0.534 -0.610 -1.973
H 0.393 -2.138 0.393
O -1.440 0.755 -2.440
H 2.098 -1.731 0.608
C -0.979 -0.545 -2.125
C 1.714 0.881 1.441
H 2.761 0.627 1.271
H 1.569 1.933 1.197
H -1.345 1.288 -1.642
C 0.809 -0.003 0.572
C 1.083 -1.469 0.905
H -3.146 2.046 0.782
H 0.823 -1.648 -1.793
SMILES: CC(C)(CCCO)c1cn[nH]n1

18
C7H8O2S
C -0.064 -0.527 0.445
H -2.318 1.124 -2.218
H 1.658 0.387 2.168
H 2.658 1.809 1.839
H -0.441 2.403 -1.211
O 1.152 1.577 0.553
H -2.042 -2.899 -0.151
C -1.119 -1.234 -0.130
C -0.646 1.385 -0.919
C 2.119 0.984 1.384
C 0.166 0.783 0.044
O -1.290 -2.516 0.305
H -2.747 -1.216 -1.530
H 0.533 -1.027 1.192
S 3.379 0.018 0.516
C -1.935 -0.654 -1.088
C -1.687 0.663 -1.472
H 2.624 -1.058 0.273
SMILES: Oc1cccc(OCS)c1

37
C10H16N6O5
H 4.358 -1.050 -2.216
C 0.794 1.046 2.560
H 1.403 1.132 3.458
H 0.927 -1.978 0.181
O -2.248 -1.755 -2.229
C -2.635 1.551 1.005
O 2.328 -1.020 -1.010
H 4.227 -2.617 -2.910
N -2.543 -1.439 -0.889
C 2.684 -2.102 -1.728
N -1.665 0.623 -1.585
N 3.955 -1.967 -2.197
H 2.502 0.655 1.285
H 2.161 2.711 -0.124
C 0.984 -1.100 -0.457
H -2.816 -1.604 1.322
H -2.853 1.874 2.009
H -2.619 2.276 0.207
C 1.520 0.223 1.512
C -2.175 -0.233 -0.630
N 0.717 0.068 0.302
O 0.641 3.227 -1.415
N -0.531 2.653 -1.887
N -2.386 -0.768 1.701
H -0.151 0.569 2.811
H 0.578 2.050 2.199
H 1.702 -0.781 1.893
C 0.516 1.231 -0.453
H -2.482 -0.509 3.565
C -0.603 1.483 -1.307
O 1.980 -3.069 -1.898
H 0.282 -1.203 -1.281
H -2.531 -2.670 -2.295
H -1.721 0.271 -2.527
C 1.243 2.370 -0.569
C -2.420 0.259 0.739
O -3.124 -0.408 2.859
SMILES: C=C(NO)/C(=N/O)Nc1nocc1N(CC)COC(N)=O

37
C10H16N6O5
H -2.807 -1.183 0.386
O 0.565 -2.094 -2.018
C -2.773 -3.499 -0.775
H -0.332 3.037 2.411
H 1.752 3.384 3.556
O 1.788 1.516 -0.465
O -2.720 2.473 -0.560
O -0.750 -5.299 -0.416
C 2.373 0.842 -1.460
C 1.273 0.720 0.645
C -1.880 0.569 -0.009
H 0.945 -0.230 0.250
H 1.404 1.654 3.637
C -1.552 2.720 0.060
H -0.670 -5.683 0.460
N 0.195 1.421 1.252
C 0.571 2.669 1.925
N 2.672 1.672 -2.491
H 2.209 2.559 -2.541
H 2.963 1.234 -3.343
H 0.889 3.427 1.199
N -1.887 -0.821 0.188
H 1.410 -1.624 -2.099
H -3.534 -2.774 -1.021
N -0.185 -1.145 -1.302
O 2.648 -0.342 -1.436
H -1.294 3.756 0.179
H 0.360 -3.713 -0.768
N -2.909 1.106 -0.615
C -1.136 -1.667 -0.626
C -0.956 1.564 0.455
H -3.036 -4.543 -0.745
H 2.079 0.582 1.358
N -0.445 -3.932 -0.191
C 1.657 2.474 2.966
C -1.514 -3.104 -0.564
H 2.628 2.274 2.519
SMILES: C=C(NO)/C(=N\O)Nc1nocc1N(CC)COC(N)=O